Bond dissociation enthalpies, computed (isolated molecules, 298.15 K, machine-learned potential, ±0.5 kcal/mol)

CC(CCl)C[N+](=O)[O-]:

bond,radicals formed,bond dissociation enthalpy (kcal/mol)
C-H,[CH2]C(CCl)C[N+](=O)[O-] + [H] (hydrogen atom),102.5
C-H,CC([CH]Cl)C[N+](=O)[O-] + [H] (hydrogen atom),97.8
C-H,CC([CH][N+](=O)[O-])CCl + [H] (hydrogen atom),97.7
C-H,C[C](CCl)C[N+](=O)[O-] + [H] (hydrogen atom),96.6
C-C,[CH3] (methyl radical) + O=[N+]([O-])C[CH]CCl,89.5
C-C,C[CH]CCl + [CH2][N+](=O)[O-],87.8
C-C,C[CH]C[N+](=O)[O-] + [CH2]Cl,87.0
C-Cl,[CH2]C(C)C[N+](=O)[O-] + [Cl] (chlorine atom),84.7
C-N,[CH2]C(C)CCl + O=[N+][O-],61.7

CC(CF)CC(=O)O:

bond,radicals formed,bond dissociation enthalpy (kcal/mol)
C-F,[CH2]C(C)CC(=O)O + [F] (fluorine atom),113.8
O-H,CC(CF)CC([O])=O + [H] (hydrogen atom),110.0
C-O,CC(CF)C[C]=O + [OH] (hydroxyl radical),109.7
C-H,[CH2]C(CF)CC(=O)O + [H] (hydrogen atom),102.4
C-H,CC([CH]F)CC(=O)O + [H] (hydrogen atom),100.6
C-H,C[C](CF)CC(=O)O + [H] (hydrogen atom),98.1
C-H,CC([CH]C(=O)O)CF + [H] (hydrogen atom),95.1
C-C,[CH2]C(C)CF + O=[C]O,93.6
C-C,C[CH]CC(=O)O + [CH2]F,91.2
C-C,[CH3] (methyl radical) + O=C(O)C[CH]CF,90.2
C-C,C[CH]CF + [CH2]C(=O)O,85.8

CC(CF)CC(C)(C)C:

bond,radicals formed,bond dissociation enthalpy (kcal/mol)
C-F,[CH2]C(C)CC(C)(C)C + [F] (fluorine atom),113.3
C-H,[CH2]C(C)(C)CC(C)CF + [H] (hydrogen atom),101.7
C-H,[CH2]C(CF)CC(C)(C)C + [H] (hydrogen atom),101.1
C-H,CC([CH]F)CC(C)(C)C + [H] (hydrogen atom),99.6
C-H,CC([CH]C(C)(C)C)CF + [H] (hydrogen atom),98.6
C-H,C[C](CF)CC(C)(C)C + [H] (hydrogen atom),95.0
C-C,C[CH]CC(C)(C)C + [CH2]F,88.6
C-C,[CH3] (methyl radical) + CC(C)(C)C[CH]CF,87.0
C-C,C[CH]CF + [CH2]C(C)(C)C,86.6
C-C,C[C](C)CC(C)CF + [CH3] (methyl radical),85.3
C-C,[CH2]C(C)CF + C[C](C)C (tert-butyl radical),84.4

CC(CF)CC(F)(F)F:

bond,radicals formed,bond dissociation enthalpy (kcal/mol)
C-F,CC(CF)C[C](F)F + [F] (fluorine atom),126.9
C-F,[CH2]C(C)CC(F)(F)F + [F] (fluorine atom),113.4
C-H,CC([CH]C(F)(F)F)CF + [H] (hydrogen atom),102.3
C-H,[CH2]C(CF)CC(F)(F)F + [H] (hydrogen atom),102.1
C-C,[CH2]C(C)CF + F[C](F)F,100.7
C-H,CC([CH]F)CC(F)(F)F + [H] (hydrogen atom),100.3
C-H,C[C](CF)CC(F)(F)F + [H] (hydrogen atom),97.5
C-C,C[CH]CF + [CH2]C(F)(F)F,91.3
C-C,C[CH]CC(F)(F)F + [CH2]F,90.0
C-C,[CH3] (methyl radical) + FC[CH]CC(F)(F)F,89.5